# Acidities, calculated (gas phase, 298.15 K, ±2 kJ/mol)

## N#CCNC(=O)NCS

ion formed,atom,deprotonation enthalpy (kJ/mol)
N#CCNC(=O)NC[S-],S,1385
N#CC[N-]C(=O)NCS,N,1416
N#CCNC(=O)[N-]CS,N,1428
N#C[CH-]NC(=O)NCS,C,1468

## C#CCOC(F)(F)F

ion formed,atom,deprotonation enthalpy (kJ/mol)
[C-]#CCOC(F)(F)F,C,1533

## Cc1nc(CN)c(N)o1

ion formed,atom,deprotonation enthalpy (kJ/mol)
Cc1nc(CN)c([NH-])o1,N,1499
Cc1nc(C[NH-])c(N)o1,N,1602